Calculated electron affinities of radicals (gas phase, 298.15 K, machine-learned potential, ±0.02 eV)

radical	anion	electron affinity (eV)
[NH]c1ccc(C2CC2)s1	[NH-]c1ccc(C2CC2)s1	1.426